Computed conformers (isolated molecules, atoms numbered as in the SMILES, hydrogens last, from a machine-learned potential, ±0.1 kcal/mol)

CP(C)[C@H](C#N)CCCl:

conformer: shape, relative energy (kcal/mol)
1: C1-P2-C4-C5 49°; P2-C4-C7-C8 -174°; C4-C7-C8-Cl9 63°, 0.00
2: C1-P2-C4-C5 46°; P2-C4-C7-C8 -65°; C4-C7-C8-Cl9 -64°, 0.76
3: C1-P2-C4-C5 51°; P2-C4-C7-C8 -173°; C4-C7-C8-Cl9 179°, 0.99
4: C1-P2-C4-C5 -62°; P2-C4-C7-C8 -178°; C4-C7-C8-Cl9 64°, 1.42
5: C1-P2-C4-C5 49°; P2-C4-C7-C8 -65°; C4-C7-C8-Cl9 -178°, 1.96

CP(C)[C@H](C#N)CS:

1: C1-P2-C4-C5 48°; P2-C4-C7-S8 -171°; C4-C7-S8-H18 -63°, 0.00
2: C1-P2-C4-C5 -55°; P2-C4-C7-S8 -69°; C4-C7-S8-H18 58°, 0.65
3: C1-P2-C4-C5 35°; P2-C4-C7-S8 65°; C4-C7-S8-H18 63°, 0.76
4: C1-P2-C4-C5 -51°; P2-C4-C7-S8 -172°; C4-C7-S8-H18 71°, 1.24
5: C1-P2-C4-C5 -69°; P2-C4-C7-S8 62°; C4-C7-S8-H18 -78°, 1.90

CP(C)[C@H](C#N)Cc1ccco1:

1: C1-P2-C4-C5 -50°; P2-C4-C7-C8 -170°; C4-C7-C8-C9 -109°, 0.00
2: C1-P2-C4-C5 -58°; P2-C4-C7-C8 62°; C4-C7-C8-C9 77°, 0.00
3: C1-P2-C4-C5 -48°; P2-C4-C7-C8 -54°; C4-C7-C8-C9 123°, 0.32
4: C1-P2-C4-C5 -52°; P2-C4-C7-C8 -173°; C4-C7-C8-C9 94°, 1.13
5: C1-P2-C4-C5 -160°; P2-C4-C7-C8 -173°; C4-C7-C8-C9 -106°, 1.53

CP(C)C[C@H](C#N)c1cccs1:

1: C1-P2-C4-C5 167°; P2-C4-C5-C6 -175°; C4-C5-C8-C9 -102°, 0.00
2: C1-P2-C4-C5 -167°; P2-C4-C5-C6 66°; C4-C5-C8-C9 100°, 0.56
3: C1-P2-C4-C5 -169°; P2-C4-C5-C6 -65°; C4-C5-C8-C9 -122°, 1.29
4: C1-P2-C4-C5 171°; P2-C4-C5-C6 -178°; C4-C5-C8-C9 -120°, 1.65
5: C1-P2-C4-C5 -168°; P2-C4-C5-C6 68°; C4-C5-C8-C9 -77°, 1.74

CS(=O)(=O)[C@H](C#N)CC=O:

1: C1-S2-C5-C6 -54°; S2-C5-C8-C9 -165°; C5-C8-C9-O10 6°, 0.00
2: C1-S2-C5-C6 -63°; S2-C5-C8-C9 -91°; C5-C8-C9-O10 -19°, 0.99
3: C1-S2-C5-C6 28°; S2-C5-C8-C9 70°; C5-C8-C9-O10 0°, 1.07
4: C1-S2-C5-C6 45°; S2-C5-C8-C9 -83°; C5-C8-C9-O10 -22°, 2.11
5: C1-S2-C5-C6 -161°; S2-C5-C8-C9 -89°; C5-C8-C9-O10 -2°, 2.79

CS(=O)(=O)[C@H](C#N)CCC(=O)O:

1: C1-S2-C5-C6 52°; S2-C5-C8-C9 -76°; C5-C8-C9-C10 -66°; C8-C9-C10-O11 4°; C9-C10-O12-H21 -179°, 0.00
2: C1-S2-C5-C6 -58°; S2-C5-C8-C9 71°; C5-C8-C9-C10 172°; C8-C9-C10-O11 -6°; C9-C10-O12-H21 179°, 0.00
3: C1-S2-C5-C6 58°; S2-C5-C8-C9 -171°; C5-C8-C9-C10 -176°; C8-C9-C10-O11 9°; C9-C10-O12-H21 -179°, 0.25
4: C1-S2-C5-C6 -163°; S2-C5-C8-C9 -173°; C5-C8-C9-C10 69°; C8-C9-C10-O11 1°; C9-C10-O12-H21 -180°, 0.38
5: C1-S2-C5-C6 -52°; S2-C5-C8-C9 85°; C5-C8-C9-C10 83°; C8-C9-C10-O11 16°; C9-C10-O12-H21 -179°, 0.41